Conformers, calculated (isolated molecules, atoms numbered as in the SMILES, hydrogens last, from a machine-learned potential, ±0.1 kcal/mol)

NC(=O)[C@](F)(N[C@]1(Cl)CC[C@]2([N+](=O)[O-])CCC[C@@H]2C1)c1nnns1:

| conformer | shape | relative energy (kcal/mol) |
| --- | --- | --- |
| 1 | H25-N1-C2-O3 -163°; N1-C2-C4-F5 -53°; C2-C4-N6-C7 166°; C4-N6-C7-Cl8 -77°; C10-C11-N12-O13 -72°; N6 on C7 equatorial; Cl8 on C7 axial; N12 on C11 equatorial; C15 on C11 axial; C17 on C18 equatorial | 0.00 |
| 2 | H25-N1-C2-O3 -11°; N1-C2-C4-F5 170°; C2-C4-N6-C7 168°; C4-N6-C7-Cl8 -80°; C10-C11-N12-O13 96°; N6 on C7 equatorial; Cl8 on C7 axial; N12 on C11 equatorial; C15 on C11 axial; C17 on C18 equatorial | 0.96 |
| 3 | H25-N1-C2-O3 -12°; N1-C2-C4-F5 -14°; C2-C4-N6-C7 72°; C4-N6-C7-Cl8 -43°; C10-C11-N12-O13 103°; N6 on C7 equatorial; Cl8 on C7 axial; N12 on C11 equatorial; C15 on C11 axial; C17 on C18 equatorial | 2.44 |
| 4 | H25-N1-C2-O3 -4°; N1-C2-C4-F5 -71°; C2-C4-N6-C7 163°; C4-N6-C7-Cl8 158°; C10-C11-N12-O13 -123°; N6 on C7 equatorial; Cl8 on C7 axial; N12 on C11 equatorial; C15 on C11 axial; C17 on C18 equatorial; hydrogen bond N6-H···O3 2.03 Å | 3.10 |
| 5 | H25-N1-C2-O3 -171°; N1-C2-C4-F5 155°; C2-C4-N6-C7 -177°; C4-N6-C7-Cl8 -150°; C10-C11-N12-O13 -18° | 6.25 |

NC(=O)[C@](F)(N[C@]1(Cl)CC[C@@]2([N+](=O)[O-])CCC[C@H]2C1)c1nnns1:

| conformer | shape | relative energy (kcal/mol) |
| --- | --- | --- |
| 1 | H25-N1-C2-O3 -4°; N1-C2-C4-F5 -61°; C2-C4-N6-C7 149°; C4-N6-C7-Cl8 -77°; C10-C11-N12-O13 -113°; N6 on C7 equatorial; Cl8 on C7 axial; N12 on C11 axial; C15 on C11 equatorial; C17 on C18 axial; hydrogen bond N6-H···O3 2.03 Å | 0.00 |
| 2 | H25-N1-C2-O3 -175°; N1-C2-C4-F5 -12°; C2-C4-N6-C7 -168°; C4-N6-C7-Cl8 73°; C10-C11-N12-O13 -166°; N6 on C7 equatorial; Cl8 on C7 axial; N12 on C11 axial; C15 on C11 equatorial; C17 on C18 axial | 0.24 |
| 3 | H25-N1-C2-O3 -176°; N1-C2-C4-F5 -13°; C2-C4-N6-C7 -168°; C4-N6-C7-Cl8 73°; C10-C11-N12-O13 14°; N6 on C7 equatorial; Cl8 on C7 axial; N12 on C11 axial; C15 on C11 equatorial; C17 on C18 axial | 0.54 |
| 4 | H25-N1-C2-O3 5°; N1-C2-C4-F5 -10°; C2-C4-N6-C7 68°; C4-N6-C7-Cl8 75°; C10-C11-N12-O13 -110°; N6 on C7 equatorial; Cl8 on C7 axial; N12 on C11 axial; C15 on C11 equatorial; C17 on C18 axial | 3.42 |
| 5 | H25-N1-C2-O3 2°; N1-C2-C4-F5 18°; C2-C4-N6-C7 58°; C4-N6-C7-Cl8 -75°; C10-C11-N12-O13 -111°; N6 on C7 equatorial; Cl8 on C7 axial; N12 on C11 axial; C15 on C11 equatorial; C17 on C18 axial | 4.08 |

NC(=O)[C@](F)(N[C@]1(Cl)CC[C@@]2([N+](=O)[O-])CCC[C@@H]2C1)c1nnns1:

| conformer | shape | relative energy (kcal/mol) |
| --- | --- | --- |
| 1 | H25-N1-C2-O3 -175°; N1-C2-C4-F5 -12°; C2-C4-N6-C7 -168°; C4-N6-C7-Cl8 72°; C10-C11-N12-O13 -130°; N6 on C7 equatorial; Cl8 on C7 axial; N12 on C11 axial; C15 on C11 equatorial; C17 on C18 equatorial | 0.00 |
| 2 | H25-N1-C2-O3 1°; N1-C2-C4-F5 158°; C2-C4-N6-C7 83°; C4-N6-C7-Cl8 78°; C10-C11-N12-O13 -128°; N6 on C7 equatorial; Cl8 on C7 axial; N12 on C11 axial; C15 on C11 equatorial; C17 on C18 equatorial | 1.72 |
| 3 | H25-N1-C2-O3 180°; N1-C2-C4-F5 22°; C2-C4-N6-C7 49°; C4-N6-C7-Cl8 49°; C10-C11-N12-O13 -129°; N6 on C7 equatorial; Cl8 on C7 axial; N12 on C11 axial; C15 on C11 equatorial; C17 on C18 equatorial | 1.75 |
| 4 | H25-N1-C2-O3 -167°; N1-C2-C4-F5 -59°; C2-C4-N6-C7 163°; C4-N6-C7-Cl8 -79°; C10-C11-N12-O13 -130°; N6 on C7 equatorial; Cl8 on C7 axial; N12 on C11 axial; C15 on C11 equatorial; C17 on C18 equatorial; hydrogen bond N6-H···O3 2.05 Å | 2.58 |